# Enthalpies of isomers (calculated, gas phase, 298.15 K)

## C13H12FNO (±0.3 kcal/mol)

isomer: relative enthalpy (kcal/mol)
NC(=O)/C=C/C=C\C=C/c1ccc(F)cc1: 4.0
NC(=O)/C=C/C=C/C=C/c1ccc(F)cc1: 0.0
NC(=O)/C=C/C=C\C=C\c1ccc(F)cc1: 1.3
NC(=O)/C=C/C=C/C=C\c1ccc(F)cc1: 2.4

## C6H13NO2 (±0.19 kcal/mol)

COCO/C=C/N(C)C: 0.0
COCO/C=C\N(C)C: 0.7

## C9H9N3S (±0.6 kcal/mol)

c1nc2c(c3snnc13)CCCC2: 14.2
NCc1cccc2c(S)ncnc12: 0.0